## Geometry (computed, gas phase, Å, at the energy minimum)

28
C11H14N2O
C 1.432 0.166 -0.586
H -4.074 -2.592 0.257
H 2.153 3.101 -1.251
C -1.080 -0.166 -0.636
H -3.133 -3.735 1.007
H 3.440 1.873 -1.109
C -0.855 -2.528 0.798
C 1.771 1.470 0.233
N 0.075 1.821 1.922
H 2.438 1.325 1.082
C -2.122 -2.070 0.436
O -0.061 3.012 0.004
C -2.219 -0.880 -0.288
C 2.368 2.054 -1.061
H -0.758 -3.450 1.357
N -3.272 -2.752 0.843
H 2.297 -0.494 -0.500
H 0.610 1.428 -2.178
H -3.195 -0.509 -0.574
H 1.252 -2.186 0.726
H -0.868 2.091 2.144
H 0.390 0.946 2.302
C 1.567 1.013 -1.870
C 0.519 2.184 0.682
C 0.193 -0.614 -0.276
H 2.047 0.536 -2.722
C 0.278 -1.808 0.442
H -1.192 0.760 -1.183
SMILES: NC(=O)[C@@H]1CC[C@@H]1c1ccc(N)cc1